Bond lengths and angles of C#CC[C@@H]1CNC1=O, computed (gas phase, atoms numbered as in the SMILES, hydrogens last):

bond: length (Å)
C1#C2: 1.205
C2-C3: 1.461
C3-C4: 1.520
C4-C5: 1.549
C5-N6: 1.465
N6-C7: 1.367
C7=O8: 1.202
C7-C4: 1.540

angle: value (degrees)
C1-C2-C3: 177.8
C2-C3-C4: 111.6
C3-C4-C5: 116.7
C3-C4-C7: 114.5
C5-C4-C7: 85.7
C4-C5-N6: 87.3
C5-N6-C7: 95.7
N6-C7-O8: 133.2
N6-C7-C4: 91.2
O8-C7-C4: 135.5